## Computed enthalpies of homolysis of NC(=O)COc1cccc(CO)c1 (isolated molecules, 298.15 K, from a machine-learned potential, ±0.6 kcal/mol)

bond: radicals formed; enthalpy of homolysis (kcal/mol)
N-H: [NH]C(=O)COc1cccc(CO)c1 + [H]; 115.2
C-H: NC(=O)COc1cc[c]c(CO)c1 + [H]; 113.8
C-H: NC(=O)COc1[c]c(CO)ccc1 + [H]; 113.5
C-H: NC(=O)COc1[c]ccc(CO)c1 + [H]; 113.0
C-H: NC(=O)COc1c[c]cc(CO)c1 + [H]; 112.8
O-H: NC(=O)COc1cccc(C[O])c1 + [H]; 104.8
C-N: [NH2] + O=[C]COc1cccc(CO)c1; 100.9
C-O: NC(=O)C[O] + OCc1c[c]ccc1; 100.7
C-C: NC(=O)COc1c[c]ccc1 + [CH2]O; 99.0
C-H: NC(=O)[CH]Oc1cccc(CO)c1 + [H]; 90.5
C-C: N[C]=O + [CH2]Oc1cccc(CO)c1; 85.1
C-H: NC(=O)COc1cccc([CH]O)c1 + [H]; 82.5
C-O: [CH2]c1cccc(OCC(N)=O)c1 + [OH]; 81.0
C-O: [CH2]C(N)=O + [O]c1cccc(CO)c1; 63.4